Computed bond strengths of NCCCc1cccc(C(F)(F)F)c1 (gas phase, 298.15 K, machine-learned potential, ±2 kJ/mol)

| bond | radicals formed | bond dissociation enthalpy (kJ/mol) |
| --- | --- | --- |
| C-F | NCCCc1cccc([C](F)F)c1 + [F] | 501.0 |
| C-H | NCCCc1cc[c]c(C(F)(F)F)c1 + [H] | 478.2 |
| C-H | NCCCc1[c]c(C(F)(F)F)ccc1 + [H] | 476.1 |
| C-H | NCCCc1c[c]cc(C(F)(F)F)c1 + [H] | 472.8 |
| C-H | NCCCc1[c]ccc(C(F)(F)F)c1 + [H] | 471.7 |
| C-C | NCCCc1c[c]ccc1 + F[C](F)F | 464.0 |
| C-C | [CH2]CCN + FC(F)(F)c1c[c]ccc1 | 437.8 |
| N-H | [NH]CCCc1cccc(C(F)(F)F)c1 + [H] | 417.0 |
| C-H | NC[CH]Cc1cccc(C(F)(F)F)c1 + [H] | 416.2 |
| C-H | N[CH]CCc1cccc(C(F)(F)F)c1 + [H] | 385.2 |
| C-H | NCC[CH]c1cccc(C(F)(F)F)c1 + [H] | 371.8 |
| C-N | [NH2] + [CH2]CCc1cccc(C(F)(F)F)c1 | 362.1 |
| C-C | [CH2]N + [CH2]Cc1cccc(C(F)(F)F)c1 | 349.5 |
| C-C | [CH2]CN + [CH2]c1cccc(C(F)(F)F)c1 | 329.6 |